**Tautomers (computed, gas phase, 298.15 K, ±0.018 to 0.04 eV)**

tautomer A: tautomer B | ΔH (A to B) (eV) | ΔG (A to B) (eV)
- O=C(CS)N=Cc1ccncc1: OC(C=S)N=Cc1ccncc1 | 0.709 | 0.749
- O=C(CS)N=Cc1ccncc1: OC(=CS)N=Cc1ccncc1 | 0.329 | 0.351
- COC(=O)COC(=O)CCc1ccccc1: COC(O)=COC(=O)CCc1ccccc1 | 1.134 | 1.127
- COC(=O)COC(=O)CCc1ccccc1: COC(O)=COC(O)=CCc1ccccc1 | 2.305 | 2.258
- COC(=O)COC(=O)CCc1ccccc1: COC(=O)COC(O)=CCc1ccccc1 | 1.126 | 1.118
- CC(=O)c1cccnn1: C=C(O)c1cccnn1 | 0.359 | 0.398
- CNC(=O)C(N)c1ccncc1: CN=C(O)C(N)=C1C=CNC=C1 | 1.168 | 1.188
- CNC(=O)C(N)c1ccncc1: CN=C(O)C(=N)C1C=CNC=C1 | 1.437 | 1.436
- CNC(=O)C(N)c1ccncc1: CNC(=O)C(=N)C1C=CNC=C1 | 0.901 | 0.881
- CNC(=O)C(N)c1ccncc1: CN=C(O)C(N)c1ccncc1 | 0.594 | 0.604
- O=C(NC1(F)CCCO1)c1nc(B(O)O)oc1NCB(O)O: O=C(NC1(F)CCCO1)C1N=C(B(O)O)OC1=NCB(O)O | 0.774 | 0.769
- O=C(NC1(F)CCCO1)c1nc(B(O)O)oc1NCB(O)O: OB(O)CN=C1OC(B(O)O)=NC1=C(O)NC1(F)CCCO1 | 0.915 | 0.936
- O=C(NC1(F)CCCO1)c1nc(B(O)O)oc1NCB(O)O: OB(O)CNc1oc(B(O)O)nc1C(O)=NC1(F)CCCO1 | 0.598 | 0.623
- O=C(NC1(F)CCCO1)c1nc(B(O)O)oc1NCB(O)O: OB(O)CN=C1OC(B(O)O)=NC1C(O)=NC1(F)CCCO1 | 1.276 | 1.283
- CCc1nc(C#Cc2nc(S)nnc2OCCNC)[nH]c1Br: CCc1nc(C#Cc2[nH]c(=S)nnc2OCCNC)[nH]c1Br | 0.830 | 0.793
- CCc1nc(C#Cc2nc(S)nnc2OCCNC)[nH]c1Br: CCc1[nH]c(C#Cc2nc(=S)[nH]nc2OCCNC)nc1Br | 0.073 | 0.071
- CCc1nc(C#Cc2nc(S)nnc2OCCNC)[nH]c1Br: CCc1[nH]c(C#Cc2nc(S)nnc2OCCNC)nc1Br | 0.095 | 0.052
- CCc1nc(C#Cc2nc(S)nnc2OCCNC)[nH]c1Br: CCc1[nH]c(C#Cc2[nH]c(=S)nnc2OCCNC)nc1Br | 0.617 | 0.615